Computed electron affinities of radicals (isolated molecules, 298.15 K, ±0.5 kcal/mol)

radical: anion, electron affinity (kcal/mol)
COC(C[N]C(C)=O)OC: COC(C[N-]C(C)=O)OC, 64.0
[CH2]C(=O)NCC(OC)OC: [CH2-]C(=O)NCC(OC)OC, 39.1
COC([CH]C(N)=O)(CO)OC: COC([CH-]C(N)=O)(CO)OC, 51.1
COC(CO)(CC([NH])=O)OC: COC(CO)(CC([NH-])=O)OC, 79.7